# Isomers of C16H27F3N2O3, computed (gas phase, 298.15 K, ±0.04 eV)

isomer	ΔH relative to the lowest isomer listed (eV)
CC(C)(CC=O)[C@]1(CN[C@H]2CCCNC2)OCC[C@H]1OC(F)(F)F	0.000
ON[C@H]1CCC[C@H](O[C@@H]2CO[C@H]3CCCN[C@@H]3C2)[C@@H](C(F)(F)F)C1	0.975